# Bonds broken and formed, calculated (isolated molecules, 298.15 K, bond dissociation enthalpies in kJ/mol, ±1.8 kJ/mol)

O=CC(O)C(O)S + hydrogen ([H][H]) -> water (O) + O=CC(O)CS
Broken: O-C in O=CC(O)C(O)S 376.5, H-H in hydrogen ([H][H]) 435.4
Formed: O-H in water (O) 496.4, C-H in O=CC(O)CS 391.7
ΔH = 811.9 - 888.1 = -76.2 kJ/mol